Geometry, computed (gas phase, Å, at the energy minimum)

20
C6H11NO2
H -0.131 -0.637 -1.712
H -2.407 -1.270 0.993
H 1.051 -2.546 -0.929
O 0.215 1.688 -0.741
N -0.705 -1.800 -0.089
H 0.445 4.009 -1.863
H 1.455 4.755 -0.490
H -0.920 -1.246 1.965
C 0.202 0.548 0.005
H 0.363 -3.521 0.368
H 1.347 2.607 0.741
C 0.561 -2.500 0.043
C -0.592 -0.519 -0.729
C 0.928 3.911 -0.903
H 1.242 -2.032 0.761
H -1.588 -0.106 -0.905
O 0.743 0.437 1.070
H -1.650 -2.787 1.476
C -1.450 -1.765 1.159
C 0.889 2.776 -0.220

Structure: C=COC(=O)CN(C)C

29
C12H15NO
H -1.598 -0.019 -3.338
C -0.640 0.356 -0.096
N 0.152 1.884 -3.943
C 2.748 -0.358 1.932
O -3.174 -0.852 1.844
C -2.372 0.017 1.600
H 1.133 -3.017 1.206
H 1.242 -1.595 0.178
C -0.140 1.407 -2.664
H -0.342 0.373 1.996
C 0.531 1.905 -1.547
C -0.536 -1.692 1.404
C -0.915 -0.220 1.275
H 3.340 0.091 2.717
C 0.955 -1.939 1.174
H 0.813 1.782 0.570
H 1.638 -1.555 3.234
H -1.121 -2.275 0.693
H -0.591 1.762 -4.610
H 2.948 -0.049 0.914
C -1.312 -0.134 -1.217
H 0.508 2.825 -3.962
C 0.279 1.385 -0.284
C -1.067 0.378 -2.482
C 1.813 -1.270 2.201
H 1.257 2.700 -1.669
H -2.682 1.078 1.578
H -0.824 -2.043 2.397
H -2.042 -0.926 -1.101

Structure: C=CCC[C@H](C=O)c1ccc(N)cc1

21
C7H11BO2
C -0.730 -0.826 1.785
H -0.341 1.058 -1.988
H -1.084 -1.782 2.138
H 2.671 0.324 1.126
O 1.872 1.991 -1.431
C -2.589 -0.309 -2.267
H -1.495 -0.077 1.641
H -2.450 0.449 -3.026
H 0.715 0.714 2.437
B 1.786 1.080 -0.420
C 0.504 0.195 -0.283
H 2.708 2.461 -1.407
O 2.846 0.967 0.435
H -3.480 -0.916 -2.325
C -1.683 -0.485 -1.295
H -1.839 -1.254 -0.551
C -0.472 0.312 -1.210
C 0.610 -0.348 2.263
C 0.429 -0.803 0.830
H 0.861 -1.772 0.608
H 1.162 -0.981 2.942

Structure: C=C/C=C(/B(O)O)C1CC1

18
C5H8ClF2NS
H -2.209 0.618 -2.042
C 0.406 -1.759 0.040
N -0.147 0.677 -1.665
C 0.027 -0.335 0.444
Cl 0.865 2.335 0.228
F -0.233 -1.021 2.674
S -1.769 -0.042 0.234
C 0.386 -0.092 1.901
H -1.692 2.004 -1.038
H -0.166 -2.474 0.625
H 1.467 -1.932 0.214
H 1.701 0.374 -0.765
C 0.681 0.656 -0.523
H 0.113 0.894 2.260
C -1.520 0.951 -1.270
H 0.186 1.316 -2.375
H 0.180 -1.906 -1.013
F 1.725 -0.265 2.070

Structure: C[C@]1(C(F)F)SCN[C@H]1Cl